Conformers, computed (gas phase, atoms numbered as in the SMILES, hydrogens last, ±0.4 kJ/mol):

CN(C)[C@@H]1CO[C@@H](C#N)[C@H]2CCC[C@@]21[Si](C)(C)C:

conformer: shape, ΔE (kJ/mol)
- 1: C1-N2-C4-C5 -39°; C13-C14-Si15-C16 -175°, 0.0
- 2: C1-N2-C4-C5 49°; C13-C14-Si15-C16 61°, 6.9
- 3: C1-N2-C4-C5 68°; C13-C14-Si15-C16 -57°, 7.8

CS(=O)(=O)[C@@H]1C[C@@H]2OCN[C@@]2(/N=C/c2ccnc(S)c2)C1:

- 1: C1-S2-C5-C6 61°; N10-C11-N12-C13 19°; N12-C13-C14-C15 -168°; N17-C18-S19-H35 0°, 0.0
- 2: C1-S2-C5-C6 63°; N10-C11-N12-C13 19°; N12-C13-C14-C15 11°; N17-C18-S19-H35 0°, 0.2
- 3: C1-S2-C5-C6 -65°; N10-C11-N12-C13 17°; N12-C13-C14-C15 -10°; N17-C18-S19-H35 0°, 3.6
- 4: C1-S2-C5-C6 -66°; N10-C11-N12-C13 18°; N12-C13-C14-C15 170°; N17-C18-S19-H35 0°, 4.0
- 5: C1-S2-C5-C6 -171°; N10-C11-N12-C13 17°; N12-C13-C14-C15 -10°; N17-C18-S19-H35 0°, 6.3

CS(=O)(=O)[C@@H]1C[C@@H]2OCN[C@@]2(/N=C\c2ccnc(S)c2)C1:

- 1: C1-S2-C5-C6 -57°; N10-C11-N12-C13 87°; N12-C13-C14-C15 129°; N17-C18-S19-H35 -1°, 0.0
- 2: C1-S2-C5-C6 -170°; N10-C11-N12-C13 87°; N12-C13-C14-C15 133°; N17-C18-S19-H35 0°, 1.3
- 3: C1-S2-C5-C6 -172°; N10-C11-N12-C13 88°; N12-C13-C14-C15 -52°; N17-C18-S19-H35 -2°, 1.9
- 4: C1-S2-C5-C6 64°; N10-C11-N12-C13 40°; N12-C13-C14-C15 -146°; N17-C18-S19-H35 0°, 5.5

CS(=O)(=O)[C@@H]1C[C@@H]2OCN[C@]2(/N=C\c2ccnc(S)c2)C1:

- 1: C1-S2-C5-C6 178°; N10-C11-N12-C13 -73°; N12-C13-C14-C15 -154°; N17-C18-S19-H35 -1°, 0.0
- 2: C1-S2-C5-C6 -61°; N10-C11-N12-C13 -74°; N12-C13-C14-C15 -153°; N17-C18-S19-H35 0°, 0.4
- 3: C1-S2-C5-C6 -176°; N10-C11-N12-C13 -82°; N12-C13-C14-C15 54°; N17-C18-S19-H35 2°; hydrogen bond N10-H···O3 2.11 Å, 2.6
- 4: C1-S2-C5-C6 -63°; N10-C11-N12-C13 -30°; N12-C13-C14-C15 143°; N17-C18-S19-H35 1°, 3.4
- 5: C1-S2-C5-C6 61°; N10-C11-N12-C13 -75°; N12-C13-C14-C15 -151°; N17-C18-S19-H35 1°, 6.9